Enthalpies of homolysis of c1cc2c(cn1)CCCCCS2, computed (gas phase, 298.15 K, machine-learned potential, ±2 kJ/mol):

| bond | radicals formed | enthalpy of homolysis (kJ/mol) |
| --- | --- | --- |
| C-H | [c]1cncc2c1SCCCCC2 + [H] (hydrogen atom) | 474 |
| C-H | [c]1cc2c(cn1)CCCCCS2 + [H] (hydrogen atom) | 450 |
| C-H | [c]1nccc2c1CCCCCS2 + [H] (hydrogen atom) | 445 |
| C-H | [CH]1CCCSc2ccncc2C1 + [H] (hydrogen atom) | 408 |
| C-H | [CH]1CCSc2ccncc2CC1 + [H] (hydrogen atom) | 403 |
| C-H | [CH]1CCCCc2cnccc2S1 + [H] (hydrogen atom) | 396 |
| C-H | [CH]1CCCc2cnccc2SC1 + [H] (hydrogen atom) | 396 |
| C-H | [CH]1CCCCSc2ccncc21 + [H] (hydrogen atom) | 371 |